A molecule relaxed and distorted: calculated positions (Å); atoms in the order of the SMILES, hydrogens last

COc1ccc([C@H](CO)CCF)cc1

Relaxed:
atom x y z
C1 0.412 4.111 1.909
O2 -0.336 3.713 0.777
C3 -0.312 2.393 0.459
C4 -1.069 2.020 -0.654
C5 -1.105 0.697 -1.055
C6 -0.393 -0.297 -0.373
C7 -0.492 -1.739 -0.812
C8 -1.502 -2.500 0.050
O9 -1.131 -2.565 1.417
C10 0.854 -2.463 -0.833
C11 1.847 -1.832 -1.776
F12 1.340 -1.857 -3.074
C13 0.360 0.096 0.730
C14 0.405 1.425 1.154
H15 0.264 5.181 2.005
H16 0.056 3.613 2.812
H17 1.474 3.900 1.774
H18 -1.613 2.784 -1.191
H19 -1.691 0.424 -1.924
H20 -0.889 -1.747 -1.831
H21 -2.491 -2.046 -0.059
H22 -1.563 -3.534 -0.289
H23 -1.175 -1.672 1.769
H24 1.289 -2.489 0.168
H25 0.696 -3.500 -1.133
H26 2.789 -2.378 -1.786
H27 2.036 -0.789 -1.524
H28 0.938 -0.636 1.278
H29 1.004 1.685 2.014

13.9 kcal/mol higher:
atom x y z
C1 0.412 4.111 1.909
O2 -0.336 3.713 0.777
C3 -0.312 2.393 0.459
C4 -1.069 2.020 -0.654
C5 -1.105 0.697 -1.055
C6 -0.393 -0.297 -0.373
C7 -0.492 -1.739 -0.812
C8 -1.502 -2.500 0.050
O9 -1.131 -2.565 1.417
C10 0.854 -2.463 -0.833
C11 1.960 -1.898 -1.777
F12 1.340 -1.857 -3.074
C13 0.360 0.096 0.730
C14 0.405 1.425 1.154
H15 0.264 5.181 2.005
H16 0.056 3.613 2.812
H17 1.474 3.900 1.774
H18 -1.613 2.784 -1.191
H19 -1.691 0.424 -1.924
H20 -0.889 -1.747 -1.831
H21 -2.491 -2.046 -0.059
H22 -1.563 -3.534 -0.289
H23 -1.175 -1.672 1.769
H24 1.289 -2.489 0.168
H25 0.696 -3.500 -1.133
H26 2.789 -2.378 -1.786
H27 2.036 -0.789 -1.524
H28 0.938 -0.636 1.278
H29 1.004 1.685 2.014